Relaxed molecules, calculated positions (Å). Atoms in the order of the SMILES, hydrogens last

atom  x (Å)  y (Å)  z (Å)
O1    2.70   -1.54  1.38
C2    2.81   -0.81  0.43
O3    4.00   -0.55  -0.15
C4    1.69   -0.09  -0.25
C5    0.35   -0.38  0.41
O6    -0.63  0.34   -0.30
C7    -1.93  0.14   0.24
Si8   -3.15  1.15   -0.78
H9    4.66   -1.05  0.34
H10   1.67   -0.38  -1.30
H11   1.90   0.98   -0.23
H12   0.14   -1.45  0.37
H13   0.37   -0.08  1.46
H14   -2.19  -0.92  0.21
H15   -1.96  0.45   1.29
H16   -2.80  2.58   -0.71
H17   -3.12  0.70   -2.18
H18   -4.50  0.94   -0.22

SMILES: O=C(O)CCOC[SiH3]

atom  x (Å)  y (Å)  z (Å)
C1    4.09   1.40   0.91
O2    3.42   0.59   -0.06
C3    2.09   0.48   0.12
O4    1.52   1.02   1.04
C5    1.53   -0.37  -0.95
C6    0.27   -0.77  -1.19
C7    -1.04  -0.58  -0.56
C8    -2.12  -1.21  -1.19
C9    -3.41  -1.11  -0.69
C10   -3.65  -0.37  0.46
C11   -2.59  0.26   1.10
C12   -1.29  0.16   0.61
H13   3.93   1.00   1.91
H14   3.71   2.42   0.87
H15   5.14   1.36   0.65
H16   2.28   -0.71  -1.64
H17   0.19   -1.39  -2.08
H18   -1.94  -1.79  -2.09
H19   -4.23  -1.61  -1.20
H20   -4.65  -0.28  0.86
H21   -2.76  0.84   2.00
H22   -0.48  0.66   1.11

SMILES: COC(=O)/C=C\c1ccccc1

atom  x (Å)  y (Å)  z (Å)
C1    1.18   1.92   2.02
C2    1.62   1.27   0.74
O3    2.38   1.80   -0.04
N4    1.09   0.02   0.52
C5    1.44   -0.75  -0.60
F6    2.53   -1.58  -0.32
C7    0.33   -1.69  -1.02
O8    -0.83  -0.97  -1.44
C9    -1.75  -0.71  -0.49
C10   -2.93  0.01   -1.08
O11   -1.64  -1.03  0.66
H12   1.82   1.57   2.83
H13   0.15   1.67   2.28
H14   1.29   3.00   1.93
H15   0.43   -0.36  1.18
H16   1.76   -0.08  -1.40
H17   0.08   -2.36  -0.20
H18   0.65   -2.27  -1.88
H19   -3.35  -0.58  -1.89
H20   -2.59  0.96   -1.50
H21   -3.67  0.18   -0.31

SMILES: CC(=O)N[C@@H](F)COC(C)=O

atom  x (Å)  y (Å)  z (Å)
C1    3.56   0.67   -1.93
O2    2.60   1.18   -1.03
O3    1.33   1.06   -1.73
C4    0.47   0.31   -0.87
C5    -0.77  0.03   -1.69
C6    -1.80  -0.73  -0.85
C7    -2.14  0.03   0.43
C8    -0.90  0.36   1.26
C9    -0.29  -0.87  1.94
N10   -1.25  -1.45  2.88
C11   0.14   1.09   0.40
H12   3.37   -0.39  -2.14
H13   3.56   1.24   -2.86
H14   4.51   0.78   -1.43
H15   0.98   -0.63  -0.62
H16   -1.19  0.99   -2.01
H17   -0.51  -0.53  -2.58
H18   -1.41  -1.72  -0.60
H19   -2.70  -0.89  -1.43
H20   -2.63  0.97   0.16
H21   -2.84  -0.55  1.04
H22   -1.19  1.04   2.06
H23   -0.06  -1.64  1.20
H24   0.65   -0.58  2.40
H25   -0.87  -2.29  3.30
H26   -1.42  -0.81  3.64
H27   1.05   1.28   0.96
H28   -0.26  2.05   0.09

SMILES: COO[C@@H]1CCC[C@@H](CN)C1